**Calculated conformers of NNc1[nH]ncc1N[C@@H](Cl)S(N)(=O)=O (isolated molecules, atoms numbered as in the SMILES, hydrogens last, ±0.004 eV)**

conformer: shape | relative energy (eV)
1: H15-N1-N2-C3 -147°; N1-N2-C3-N4 25°; C6-C7-N8-C9 -93°; C7-N8-C9-Cl10 119°; N8-C9-S11-N12 -173°; hydrogen bond N2-H···O14 2.09 Å | 0.000
2: H15-N1-N2-C3 96°; N1-N2-C3-N4 28°; C6-C7-N8-C9 -88°; C7-N8-C9-Cl10 113°; N8-C9-S11-N12 179°; hydrogen bond N2-H···O13 2.16 Å | 0.017
3: H15-N1-N2-C3 148°; N1-N2-C3-N4 -31°; C6-C7-N8-C9 -103°; C7-N8-C9-Cl10 101°; N8-C9-S11-N12 -57°; hydrogen bond N2-H···O14 2.29 Å | 0.047
4: H15-N1-N2-C3 99°; N1-N2-C3-N4 155°; C6-C7-N8-C9 87°; C7-N8-C9-Cl10 67°; N8-C9-S11-N12 68° | 0.123